## Reaction thermochemistry (computed, gas phase, 298.15 K, machine-learned potential, ±0.6 kcal/mol)

reaction: type | ΔH (kcal/mol)
- C#C (acetylene) + CC=CC=CCF → C#CC=CC=CCF + C (methane): reverse of the exchange of groups with methane | -8.5
- C#CC=CC1CC=CCC1CF → C#CC=CC=CCF + C=CC=C (1,3-butadiene): reverse of the Diels-Alder reaction with 1,3-butadiene | 36.5
- COC(=O)c1csnn1 + O (water) → O=C(O)c1csnn1 + CO (methanol): reverse of the esterification with methanol | 4.7
- O=C(O)c1nnsc1[N+](=O)[O-] + O (water) → O=C(O)c1csnn1 + O[N+](=O)[O-] (nitric acid): reverse of the nitration of the aromatic ring with nitric acid | 11.7
- FC(F)(F)OCC(P)Br → FC(F)(F)OC=CP + Br (hydrogen bromide): reverse of the addition of hydrogen bromide to the C=C bond | 14.1
- FC(F)(F)OC(Br)CP → FC(F)(F)OC=CP + Br (hydrogen bromide): reverse of the addition of hydrogen bromide to the C=C bond | 15.7
- CC(Cl)C1CS1 + Cl (hydrogen chloride) → CCC1CS1 + ClCl (chlorine): reverse of the chlorination of a saturated carbon | 31.5
- CCC1CS1=O + O (water) → CCC1CS1 + OO (hydrogen peroxide): reverse of the oxidation of the sulfur atom with hydrogen peroxide | 49.7
- COC1(O)CC1C#N → N#CC1CC1=O + CO (methanol): reverse of the addition of methanol to the carbonyl group | 25.0
- N#CC1C(=O)C1Cl + Cl (hydrogen chloride) → N#CC1CC1=O + ClCl (chlorine): reverse of the chlorination of a saturated carbon | 22.7
- CP(C)c1nnc(Cl)o1 + Cl (hydrogen chloride) → CP(C)c1nnco1 + ClCl (chlorine): reverse of the chlorination of the aromatic ring | 24.6
- CP(CCl)c1nnco1 + Cl (hydrogen chloride) → CP(C)c1nnco1 + ClCl (chlorine): reverse of the chlorination of a saturated carbon | 25.8
- CN(C)CC(Cl)CN + Br (hydrogen bromide) → CN(C)CC(Br)CN + Cl (hydrogen chloride): reverse of the exchange of bromine for chlorine | -2.1
- CN(C)CC(Cl)(Br)CN + Cl (hydrogen chloride) → CN(C)CC(Br)CN + ClCl (chlorine): reverse of the chlorination of a saturated carbon | 27.3
- C#C (acetylene) + CC1CC(=O)NC1=O → C#CC1CC(=O)NC1=O + C (methane): reverse of the exchange of groups with methane | -2.7
- C=CC1CC(=O)NC1=O → C#CC1CC(=O)NC1=O + [H][H] (hydrogen): reverse of the hydrogenation of the C#C bond to C=C | 43.0
- CS(=O)(=O)CCCC(N)Cl + Cl (hydrogen chloride) → CS(=O)(=O)CCCCN + ClCl (chlorine): reverse of the chlorination of a saturated carbon | 35.7
- CCCCS(C)(=O)=O + CN (methylamine) → CS(=O)(=O)CCCCN + C (methane): reverse of the exchange of groups with methane | -5.0
- NC1CCC(O)CC1 + Cl (hydrogen chloride) → NC1CCC(Cl)CC1 + O (water): reverse of the exchange of chlorine for hydroxyl | -5.9
- NC1CC=CCC1 + Cl (hydrogen chloride) → NC1CCC(Cl)CC1: reverse of the loss of hydrogen chloride | -16.5
- CSSCC(C)(C)Cl + Cl (hydrogen chloride) → CSSCC(C)C + ClCl (chlorine): reverse of the chlorination of a saturated carbon | 32.6
- CC(C)CSSCCl + Cl (hydrogen chloride) → CSSCC(C)C + ClCl (chlorine): reverse of the chlorination of a saturated carbon | 27.3